Bonds broken and formed, calculated (isolated molecules, 298.15 K, bond dissociation enthalpies in kJ/mol, from a machine-learned potential, ±2 kJ/mol):

CN(CBr)C(=O)CCc1ccccc1 + Br (hydrogen bromide) → CBr (bromomethane) + O=C(CCc1ccccc1)NCBr
Broken: C-N in CN(CBr)C(=O)CCc1ccccc1 382.6, Br-H in Br (hydrogen bromide) 364.7
Formed: C-Br in CBr (bromomethane) 293.5, N-H in O=C(CCc1ccccc1)NCBr 454.2
ΔH = 747.3 - 747.7 = -0.4 kJ/mol

CN(CC#N)C(=O)CC(C)(C)C + Br (hydrogen bromide) → CC(C)(C)CBr + CN(C=O)CC#N
Broken: C-C in CN(CC#N)C(=O)CC(C)(C)C 362.0, Br-H in Br (hydrogen bromide) 364.7
Formed: C-Br in CC(C)(C)CBr 302.6, C-H in CN(C=O)CC#N 398.6
ΔH = 726.7 - 701.2 = 25.5 kJ/mol